Tautomers (calculated, gas phase, 298.15 K, from a machine-learned potential, ±0.4 kcal/mol)

tautomer A,tautomer B,ΔH (A to B) (kcal/mol),ΔG (A to B) (kcal/mol),B at equilibrium (%)
CC(=O)C(O)C1CC1Br,C=C(O)C(O)C1CC1Br,14.0,14.3,<1
CC(=O)C(O)C1CC1Br,CC(O)C(=O)C1CC1Br,-1.0,-0.9,81
CC(=O)C(O)C1CC1Br,CC(O)=C(O)C1CC1Br,10.3,10.2,<1
CC(=O)C(O)C1CC1Br,CC(O)C(O)=C1CC1Br,22.2,21.8,<1
COCC(=O)CCl,COCC(O)=CCl,5.7,6.1,<1
COCC(=O)CCl,COC=C(O)CCl,5.4,5.4,<1